Computed enthalpies of isomers (isolated molecules, 298.15 K)

C7H12O2S (±0.2 kcal/mol):

isomer,relative enthalpy (kcal/mol)
O=C1[C@H](CCO)CC[C@@H]1S,0.6
O=C1[C@H](CCO)CC[C@H]1S,0.0

C5H8S (±0.16 kcal/mol):

isomer,relative enthalpy (kcal/mol)
C1C[C@H]2SC[C@H]12,36.3
C1C[C@H]2SC[C@@H]12,0.0

C13H22S (±0.2 kcal/mol):

isomer,relative enthalpy (kcal/mol)
C1CC[C@]23CCSCC[C@@H]2CC[C@@H]3C1,0.0
C1CC[C@]23CCSCC[C@@H]2CC[C@H]3C1,7.9
C1CC[C@]23CCSCC[C@H]2CC[C@H]3C1,2.8
C1CC[C@]23CCSCC[C@H]2CC[C@@H]3C1,1.0

C14H19F3O (±0.8 kcal/mol):

isomer,relative enthalpy (kcal/mol)
CC(C)(C)[C@H](CO)Cc1ccc(C(F)(F)F)cc1,0.0
CCO[C@]12CCCC[C@@H]1C[C@H](C#CC(F)(F)F)C2,44.3

C8H12F3NO3 (±0.2 kcal/mol):

isomer,relative enthalpy (kcal/mol)
C[C@H]1C[C@@H](OC(F)(F)F)CCN1C(=O)O,2.7
C[C@H]1C[C@H](OC(F)(F)F)CCN1C(=O)O,0.0

C5H7NO3 (±0.4 kcal/mol):

isomer,relative enthalpy (kcal/mol)
NC(=O)/C=C\[C@H](O)C=O,29.4
O=C(O)/C=N/C[C@H]1CO1,54.1
NC(=O)/C=C\CC(=O)O,5.2
COC(=O)C/N=C/C=O,43.4
O=[N+]([O-])O/C=C/C1CC1,145.6
CC(=O)N/C=C\C(=O)O,0.0
C=COC/C=C/[N+](=O)[O-],120.4
COC(=O)/C=C/C(N)=O,16.7
NC(=O)/C=C/OCC=O,38.7
CC(=O)C/C=C\[N+](=O)[O-],96.7
C=CCO/C=C/[N+](=O)[O-],121.0
C=CO[C@H](C=C)[N+](=O)[O-],120.0

C5H7F3O4S (±0.6 kcal/mol):

isomer,relative enthalpy (kcal/mol)
C[S@](=O)[C@@H](COC(F)(F)F)C(=O)O,0.2
CS(=O)(=O)C/C(O)=C\OC(F)(F)F,14.5
CS(=O)(=O)COC(=O)CC(F)(F)F,0.0
CS(=O)(=O)CC(=O)[C@H](O)C(F)(F)F,6.9

C11H14 (±0.2 kcal/mol):

isomer,relative enthalpy (kcal/mol)
CC#C/C=C/C=C\C=C/CC,2.8
CC#C/C=C/C=C/C=C/CC,0.0
CC#C/C=C/C=C\C=C\CC,1.4
CC#C/C=C/C=C/C=C\CC,1.2